**Bond dissociation enthalpy by substituent, computed (isolated molecules, 298.15 K, ±2 kJ/mol)**

substituent	molecule	product	bond dissociation enthalpy (kJ/mol)
phenyl	O[SiH2]Cc1ccccc1	O[SiH2][CH]c1ccccc1 + [H]	373
aminomethyl	NCC[SiH2]O	NC[CH][SiH2]O + [H]	411
formyl	O=CC[SiH2]O	O=C[CH][SiH2]O + [H]	390
trifluoromethyl	O[SiH2]CC(F)(F)F	O[SiH2][CH]C(F)(F)F + [H]	427
4-nitrophenyl	O=[N+]([O-])c1ccc(C[SiH2]O)cc1	O=[N+]([O-])c1ccc([CH][SiH2]O)cc1 + [H]	373
H	C[SiH2]O	[CH2][SiH2]O + [H]	424

substituent	molecule	product	bond dissociation enthalpy (kJ/mol)
chloro	C#CCOCCl	C#C[CH2] + [O]CCl	303
hydroxy	C#CCOCO	C#C[CH2] + [O]CO	298
H	methoxymethylacetylene, C#CCOC	C#C[CH2] + C[O]	301
hydroxymethyl	C#CCOCCO	C#C[CH2] + [O]CCO	304
methyl	C#CCOCC	C#C[CH2] + CC[O]	302
trifluoromethyl	C#CCOCC(F)(F)F	C#C[CH2] + [O]CC(F)(F)F	305
ethynyl	C#CCOCC#C	C#C[CH2] + C#CC[O]	308
phenyl	C#CCOCc1ccccc1	C#C[CH2] + [O]Cc1ccccc1	304

substituent	molecule	product	bond dissociation enthalpy (kJ/mol)
acetoxy	CC(=O)Oc1cccc(P(C)(C)=O)c1	CC(=O)Oc1[c]ccc(P(C)(C)=O)c1 + [H]	477
dimethylamino	CN(C)c1cccc(P(C)(C)=O)c1	CN(C)c1[c]ccc(P(C)(C)=O)c1 + [H]	466
4-methylphenyl	Cc1ccc(-c2cccc(P(C)(C)=O)c2)cc1	Cc1ccc(-c2[c]ccc(P(C)(C)=O)c2)cc1 + [H]	471
nitro	CP(C)(=O)c1cccc([N+](=O)[O-])c1	CP(C)(=O)c1cc[c]c([N+](=O)[O-])c1 + [H]	484
benzyl	CP(C)(=O)c1cccc(Cc2ccccc2)c1	CP(C)(=O)c1cc[c]c(Cc2ccccc2)c1 + [H]	470
2-oxopropyl	CC(=O)Cc1cccc(P(C)(C)=O)c1	CC(=O)Cc1[c]ccc(P(C)(C)=O)c1 + [H]	472
carboxymethyl	CP(C)(=O)c1cccc(CC(=O)O)c1	CP(C)(=O)c1cc[c]c(CC(=O)O)c1 + [H]	472
H	dimethylphosphorylbenzene, CP(C)(=O)c1ccccc1	CP(C)(=O)c1cc[c]cc1 + [H]	472